## Computed bond lengths and angles (isolated molecules, atoms numbered as in the SMILES, hydrogens last)

### O=C[C@H](Cl)CCc1ccc([N+](=O)[O-])cc1

bond: length (Å)
- O1=C2: 1.203
- C2-C3: 1.516
- C3-Cl4: 1.793
- C3-C5: 1.512
- C5-C6: 1.530
- C6-C7: 1.504
- C7:C8: 1.398
- C8:C9: 1.387
- C9:C10: 1.387
- C10-N11: 1.468
- N11=O12: 1.222
- N11-O13: 1.222
- C10:C14: 1.385
- C14:C15: 1.389
- C15:C7: 1.395
- C2-H16: 1.102
- C3-H17: 1.092
- C5-H18: 1.090
- C5-H19: 1.092
- C6-H20: 1.091
- C6-H21: 1.089
- C8-H22: 1.082
- C9-H23: 1.078
- C14-H24: 1.078
- C15-H25: 1.082

angle: value (degrees)
- O1-C2-C3: 122.9
- C2-C3-Cl4: 106.6
- C2-C3-C5: 113.2
- Cl4-C3-C5: 112.0
- C3-C5-C6: 113.5
- C5-C6-C7: 112.3
- C6-C7-C8: 120.3
- C6-C7-C15: 120.9
- C8-C7-C15: 118.8
- C7-C8-C9: 121.1
- C8-C9-C10: 118.4
- C9-C10-N11: 118.9
- C9-C10-C14: 122.2
- N11-C10-C14: 118.9

### O=CCC[C@H](Cl)Cc1ccccc1

bond: length (Å)
- O1=C2: 1.208
- C2-C3: 1.502
- C3-C4: 1.518
- C4-C5: 1.518
- C5-Cl6: 1.804
- C5-C7: 1.524
- C7-C8: 1.507
- C8:C9: 1.393
- C9:C10: 1.392
- C10:C11: 1.389
- C11:C12: 1.392
- C12:C13: 1.389
- C13:C8: 1.396
- C2-H14: 1.105
- C3-H15: 1.093
- C3-H16: 1.094
- C4-H17: 1.091
- C4-H18: 1.091
- C5-H19: 1.086
- C7-H20: 1.091
- C7-H21: 1.091
- C9-H22: 1.082
- C10-H23: 1.081
- C11-H24: 1.081
- C12-H25: 1.081
- C13-H26: 1.082

angle: value (degrees)
- O1-C2-C3: 124.6
- C2-C3-C4: 114.2
- C3-C4-C5: 114.2
- C4-C5-Cl6: 109.8
- C4-C5-C7: 112.9
- Cl6-C5-C7: 108.3
- C5-C7-C8: 112.0
- C7-C8-C9: 120.7
- C7-C8-C13: 120.7
- C9-C8-C13: 118.6
- C8-C9-C10: 120.9
- C9-C10-C11: 120.0
- C10-C11-C12: 119.6
- C11-C12-C13: 120.2